## Bond lengths and angles (computed, isolated molecules, atoms numbered as in the SMILES, hydrogens last)

### O=C(Cc1ccco1)O/N=C/[N+](=O)[O-]

| bond | length (Å) |
| --- | --- |
| O1=C2 | 1.188 |
| C2-C3 | 1.511 |
| C3-C4 | 1.489 |
| C4:C5 | 1.356 |
| C5:C6 | 1.432 |
| C6:C7 | 1.354 |
| C7:O8 | 1.360 |
| C2-O9 | 1.398 |
| O9-N10 | 1.381 |
| N10=C11 | 1.264 |
| C11-N12 | 1.462 |
| N12=O13 | 1.216 |
| N12-O14 | 1.224 |
| O8:C4 | 1.363 |

| angle | value (degrees) |
| --- | --- |
| O1-C2-C3 | 126.4 |
| O1-C2-O9 | 116.1 |
| C3-C2-O9 | 117.4 |
| C2-C3-C4 | 112.3 |
| C3-C4-C5 | 133.6 |
| C3-C4-O8 | 116.0 |
| C5-C4-O8 | 110.4 |
| C4-C5-C6 | 106.1 |
| C5-C6-C7 | 106.1 |
| C6-C7-O8 | 110.6 |
| C7-O8-C4 | 106.7 |
| C2-O9-N10 | 113.1 |
| O9-N10-C11 | 110.0 |
| N10-C11-N12 | 116.5 |

### O=C(Cc1ccco1)O/N=C\c1ccccc1

| bond | length (Å) |
| --- | --- |
| O1=C2 | 1.192 |
| C2-C3 | 1.518 |
| C3-C4 | 1.482 |
| C4:C5 | 1.357 |
| C5:C6 | 1.433 |
| C6:C7 | 1.354 |
| C7:O8 | 1.361 |
| C2-O9 | 1.365 |
| O9-N10 | 1.413 |
| N10=C11 | 1.281 |
| C11-C12 | 1.468 |
| C12:C13 | 1.401 |
| C13:C14 | 1.389 |
| C14:C15 | 1.391 |
| C15:C16 | 1.391 |
| C16:C17 | 1.387 |
| O8:C4 | 1.362 |
| C17:C12 | 1.401 |

| angle | value (degrees) |
| --- | --- |
| O1-C2-C3 | 124.6 |
| O1-C2-O9 | 125.8 |
| C3-C2-O9 | 109.6 |
| C2-C3-C4 | 115.7 |
| C3-C4-C5 | 133.4 |
| C3-C4-O8 | 116.4 |
| C5-C4-O8 | 110.1 |
| C4-C5-C6 | 106.4 |
| C5-C6-C7 | 106.0 |
| C6-C7-O8 | 110.6 |
| C7-O8-C4 | 107.0 |
| C2-O9-N10 | 112.2 |
| O9-N10-C11 | 111.3 |
| N10-C11-C12 | 134.3 |

### O=C(Cc1cccs1)O/N=C\Br

| bond | length (Å) |
| --- | --- |
| O1=C2 | 1.190 |
| C2-C3 | 1.511 |
| C3-C4 | 1.500 |
| C4:C5 | 1.367 |
| C5:C6 | 1.422 |
| C6:C7 | 1.365 |
| C7:S8 | 1.712 |
| C2-O9 | 1.378 |
| O9-N10 | 1.395 |
| N10=C11 | 1.266 |
| C11-Br12 | 1.877 |
| S8:C4 | 1.719 |

| angle | value (degrees) |
| --- | --- |
| O1-C2-C3 | 126.9 |
| O1-C2-O9 | 125.1 |
| C3-C2-O9 | 108.0 |
| C2-C3-C4 | 111.4 |
| C3-C4-C5 | 127.0 |
| C3-C4-S8 | 122.0 |
| C5-C4-S8 | 111.0 |
| C4-C5-C6 | 112.9 |
| C5-C6-C7 | 112.3 |
| C6-C7-S8 | 111.7 |
| C7-S8-C4 | 92.1 |
| C2-O9-N10 | 112.4 |
| O9-N10-C11 | 111.8 |
| N10-C11-Br12 | 127.0 |

### O=C(Cc1cccs1)O/N=C/C(F)(F)F

| bond | length (Å) |
| --- | --- |
| O1=C2 | 1.192 |
| C2-C3 | 1.510 |
| C3-C4 | 1.501 |
| C4:C5 | 1.367 |
| C5:C6 | 1.422 |
| C6:C7 | 1.365 |
| C7:S8 | 1.711 |
| C2-O9 | 1.386 |
| O9-N10 | 1.392 |
| N10=C11 | 1.268 |
| C11-C12 | 1.500 |
| C12-F13 | 1.325 |
| C12-F14 | 1.336 |
| C12-F15 | 1.336 |
| S8:C4 | 1.721 |

| angle | value (degrees) |
| --- | --- |
| O1-C2-C3 | 125.4 |
| O1-C2-O9 | 116.5 |
| C3-C2-O9 | 118.1 |
| C2-C3-C4 | 111.3 |
| C3-C4-C5 | 127.9 |
| C3-C4-S8 | 121.0 |
| C5-C4-S8 | 111.0 |
| C4-C5-C6 | 112.8 |
| C5-C6-C7 | 112.3 |
| C6-C7-S8 | 111.7 |
| C7-S8-C4 | 92.1 |
| C2-O9-N10 | 113.6 |
| O9-N10-C11 | 109.8 |
| N10-C11-C12 | 117.9 |

### O=C(Cc1cccs1)O/N=C\C(F)(F)F

| bond | length (Å) |
| --- | --- |
| O1=C2 | 1.188 |
| C2-C3 | 1.510 |
| C3-C4 | 1.501 |
| C4:C5 | 1.368 |
| C5:C6 | 1.421 |
| C6:C7 | 1.366 |
| C7:S8 | 1.710 |
| C2-O9 | 1.384 |
| O9-N10 | 1.394 |
| N10=C11 | 1.273 |
| C11-C12 | 1.512 |
| C12-F13 | 1.331 |
| C12-F14 | 1.332 |
| C12-F15 | 1.335 |
| S8:C4 | 1.718 |

| angle | value (degrees) |
| --- | --- |
| O1-C2-C3 | 127.4 |
| O1-C2-O9 | 124.7 |
| C3-C2-O9 | 107.8 |
| C2-C3-C4 | 110.7 |
| C3-C4-C5 | 127.9 |
| C3-C4-S8 | 121.0 |
| C5-C4-S8 | 111.1 |
| C4-C5-C6 | 112.7 |
| C5-C6-C7 | 112.4 |
| C6-C7-S8 | 111.6 |
| C7-S8-C4 | 92.2 |
| C2-O9-N10 | 112.4 |
| O9-N10-C11 | 110.4 |
| N10-C11-C12 | 126.5 |

### O=C(Cc1cccs1)O/N=C/[SiH3]

| bond | length (Å) |
| --- | --- |
| O1=C2 | 1.196 |
| C2-C3 | 1.513 |
| C3-C4 | 1.501 |
| C4:C5 | 1.367 |
| C5:C6 | 1.422 |
| C6:C7 | 1.365 |
| C7:S8 | 1.711 |
| C2-O9 | 1.372 |
| O9-N10 | 1.416 |
| N10=C11 | 1.277 |
| C11-Si12 | 1.872 |
| S8:C4 | 1.721 |

| angle | value (degrees) |
| --- | --- |
| O1-C2-C3 | 124.4 |
| O1-C2-O9 | 117.2 |
| C3-C2-O9 | 118.4 |
| C2-C3-C4 | 111.5 |
| C3-C4-C5 | 128.0 |
| C3-C4-S8 | 121.1 |
| C5-C4-S8 | 110.9 |
| C4-C5-C6 | 112.9 |
| C5-C6-C7 | 112.3 |
| C6-C7-S8 | 111.7 |
| C7-S8-C4 | 92.2 |
| C2-O9-N10 | 114.2 |
| O9-N10-C11 | 109.9 |
| N10-C11-Si12 | 116.5 |